**Computed vibrations of CC/C(Cc1ccc(C)cc1)=N/C, C12H17N (isolated molecules, harmonic)**

Frequencies (harmonic, cm-1): 11, 22, 28, 55, 76, 105, 139, 205, 212, 252, 278, 302, 352, 398, 415, 437, 447, 491, 573, 618, 651, 709, 746, 780, 803, 830, 850, 855, 927, 964, 987, 991, 1010, 1041, 1057, 1065, 1082, 1110, 1122, 1133, 1156, 1174, 1206, 1215, 1245, 1266, 1284, 1303, 1332, 1356, 1396, 1418, 1419, 1437, 1444, 1474, 1481, 1496, 1496, 1497, 1502, 1507, 1531, 1555, 1621, 1664, 1725, 3015, 3016, 3039, 3045, 3048, 3051, 3084, 3092, 3105, 3119, 3125, 3128, 3137, 3165, 3168, 3182, 3185
Zero-point energy: 164.4 kcal/mol
Entropy at 298.15 K (vibrations below 60 cm^-1 counted as 60): 499.9 J/(mol K)
Rotational constants (GHz): 1.488, 0.401, 0.388